**Conformers (calculated, isolated molecules, atoms numbered as in the SMILES, hydrogens last, ±0.4 kJ/mol)**

CC#CCC(=O)[C@@H](O)C(F)F

conformer  shape                                                                                                    ΔE (kJ/mol)
1          C3-C4-C5-O6 125°; C4-C5-C7-O8 175°; C5-C7-O8-H18 8°; C5-C7-C9-F10 -45°; hydrogen bond O8-H···O6 1.98 Å   0.0
2          C3-C4-C5-O6 10°; C4-C5-C7-O8 -180°; C5-C7-O8-H18 2°; C5-C7-C9-F10 75°; hydrogen bond O8-H···O6 1.96 Å    3.8
3          C3-C4-C5-O6 136°; C4-C5-C7-O8 168°; C5-C7-O8-H18 11°; C5-C7-C9-F10 174°; hydrogen bond O8-H···O6 1.99 Å  5.6
4          C3-C4-C5-O6 130°; C4-C5-C7-O8 167°; C5-C7-O8-H18 10°; C5-C7-C9-F10 175°; hydrogen bond O8-H···O6 1.99 Å  5.8
5          C3-C4-C5-O6 148°; C4-C5-C7-O8 -179°; C5-C7-O8-H18 7°; C5-C7-C9-F10 -58°; hydrogen bond O8-H···O6 2.01 Å  6.1

19
CC#CCC(=O)[C@@H](O)C(F)F conformer 1, 0.0 kJ/mol
C -0.40 0.09 3.54
C 0.13 0.43 2.23
C 0.60 0.72 1.15
C 1.11 1.06 -0.17
C 0.05 0.93 -1.24
O -0.23 1.84 -1.99
C -0.70 -0.39 -1.40
O -1.70 -0.27 -2.36
C 0.25 -1.51 -1.82
F 1.07 -1.08 -2.81
F 1.03 -1.89 -0.78
H 0.32 -0.49 4.11
H -0.64 0.99 4.11
H -1.31 -0.50 3.44
H 1.48 2.09 -0.20
H 1.94 0.40 -0.43
H -1.13 -0.67 -0.43
H -1.56 0.60 -2.77
H -0.30 -2.37 -2.18

19
CC#CCC(=O)[C@@H](O)C(F)F conformer 2, 3.8 kJ/mol
C -1.00 -2.98 -2.79
C -0.91 -1.98 -1.73
C -0.82 -1.15 -0.86
C -0.70 -0.15 0.19
C 0.71 0.33 0.40
O 1.63 0.08 -0.34
C 1.00 1.19 1.64
O 2.35 1.55 1.67
C 0.17 2.46 1.67
F -1.12 2.17 2.00
F 0.14 3.04 0.44
H -0.07 -3.02 -3.36
H -1.19 -3.96 -2.38
H -1.81 -2.73 -3.48
H -1.08 -0.54 1.14
H -1.31 0.72 -0.03
H 0.73 0.61 2.53
H 2.73 1.17 0.87
H 0.56 3.18 2.38

19
CC#CCC(=O)[C@@H](O)C(F)F conformer 3, 5.6 kJ/mol
C -3.44 0.67 0.39
C -2.22 -0.14 0.35
C -1.22 -0.81 0.32
C 0.01 -1.60 0.29
C 1.24 -0.80 0.65
O 2.09 -1.23 1.40
C 1.45 0.60 0.05
O 2.48 1.25 0.72
C 1.82 0.52 -1.42
F 1.86 1.76 -1.94
F 0.87 -0.17 -2.12
H -3.99 0.48 1.30
H -4.07 0.43 -0.46
H -3.20 1.73 0.35
H -0.04 -2.43 1.00
H 0.16 -2.02 -0.70
H 0.52 1.16 0.13
H 2.91 0.58 1.27
H 2.78 0.04 -1.58

19
CC#CCC(=O)[C@@H](O)C(F)F conformer 4, 5.8 kJ/mol
C 0.05 -3.55 -0.30
C 0.54 -2.22 0.04
C 0.96 -1.12 0.33
C 1.43 0.21 0.70
C 0.29 1.16 1.01
O 0.28 1.82 2.03
C -0.90 1.29 0.05
O -1.94 1.96 0.68
C -0.51 2.07 -1.19
F -1.54 2.06 -2.06
F 0.54 1.47 -1.82
H 0.66 -3.98 -1.10
H -0.98 -3.49 -0.65
H 0.09 -4.21 0.56
H 2.00 0.64 -0.12
H 2.07 0.18 1.58
H -1.21 0.29 -0.26
H -1.57 2.32 1.50
H -0.25 3.10 -0.97

CC(=O)NC[C@@](CN(C)C)([C@@H](Cl)P(C)C)N1CC[C@H](CN)[C@@H]1NO

conformer  shape                                                                                                                                                          ΔE (kJ/mol)
1          C1-C2-N4-C5 -175°; C2-N4-C5-C6 156°; N4-C5-C6-C7 178°; C5-C6-C7-N8 -47°; C6-C7-N8-C9 104°; hydrogen bond N21-H···O24 2.23 Å                                    0.0
2          C1-C2-N4-C5 -4°; C2-N4-C5-C6 -136°; N4-C5-C6-C7 -70°; C5-C6-C7-N8 60°; C6-C7-N8-C9 119°; hydrogen bond N4-H···N8 2.11 Å; hydrogen bond N21-H···O24 2.28 Å      5.7
3          C1-C2-N4-C5 -179°; C2-N4-C5-C6 114°; N4-C5-C6-C7 70°; C5-C6-C7-N8 -155°; C6-C7-N8-C9 -177°; hydrogen bond N21-H···O24 2.28 Å; hydrogen bond O24-H···N8 1.95 Å  21.5
4          C1-C2-N4-C5 -5°; C2-N4-C5-C6 130°; N4-C5-C6-C7 46°; C5-C6-C7-N8 -176°; C6-C7-N8-C9 141°; hydrogen bond O24-H···N21 1.89 Å                                      21.5
5          C1-C2-N4-C5 0°; C2-N4-C5-C6 -143°; N4-C5-C6-C7 -171°; C5-C6-C7-N8 -39°; C6-C7-N8-C9 163°; hydrogen bond O24-H···N21 1.87 Å                                     22.6

CC(=O)NC[C@@](CN(C)C)([C@@H](Cl)P(C)C)N1CC[C@H](CN)[C@H]1NO

conformer  shape                                                                                                                                                      ΔE (kJ/mol)
1          C1-C2-N4-C5 176°; C2-N4-C5-C6 106°; N4-C5-C6-C7 -68°; C5-C6-C7-N8 168°; C6-C7-N8-C9 -155°                                                                  0.0
2          C1-C2-N4-C5 8°; C2-N4-C5-C6 -163°; N4-C5-C6-C7 55°; C5-C6-C7-N8 170°; C6-C7-N8-C9 139°; hydrogen bond N4-H···N21 2.06 Å                                    10.0
3          C1-C2-N4-C5 179°; C2-N4-C5-C6 129°; N4-C5-C6-C7 71°; C5-C6-C7-N8 -43°; C6-C7-N8-C9 -139°; hydrogen bond N4-H···N8 2.08 Å; hydrogen bond N21-H···O3 2.18 Å  12.3
4          C1-C2-N4-C5 -177°; C2-N4-C5-C6 127°; N4-C5-C6-C7 72°; C5-C6-C7-N8 -45°; C6-C7-N8-C9 99°; hydrogen bond N4-H···N8 2.21 Å; hydrogen bond N23-H···N8 2.11 Å   14.1
5          C1-C2-N4-C5 176°; C2-N4-C5-C6 -134°; N4-C5-C6-C7 74°; C5-C6-C7-N8 -157°; C6-C7-N8-C9 -85°; hydrogen bond N23-H···N8 2.18 Å                                 23.7

CC(=O)NC[C@@](CN(C)C)([C@H](Cl)P(C)C)N1CC[C@@H](CN)[C@@H]1NO

conformer  shape                                                                                                                        ΔE (kJ/mol)
1          C1-C2-N4-C5 -176°; C2-N4-C5-C6 92°; N4-C5-C6-C7 -20°; C5-C6-C7-N8 161°; C6-C7-N8-C9 84°                                      0.0
2          C1-C2-N4-C5 -172°; C2-N4-C5-C6 -101°; N4-C5-C6-C7 56°; C5-C6-C7-N8 -174°; C6-C7-N8-C9 91°; hydrogen bond N4-H···O24 2.18 Å   3.4
3          C1-C2-N4-C5 171°; C2-N4-C5-C6 -131°; N4-C5-C6-C7 -169°; C5-C6-C7-N8 -30°; C6-C7-N8-C9 -75°; hydrogen bond O24-H···O3 1.99 Å  13.4
4          C1-C2-N4-C5 178°; C2-N4-C5-C6 -109°; N4-C5-C6-C7 56°; C5-C6-C7-N8 -116°; C6-C7-N8-C9 -164°; hydrogen bond N4-H···O24 1.93 Å  22.5
5          C1-C2-N4-C5 -2°; C2-N4-C5-C6 136°; N4-C5-C6-C7 43°; C5-C6-C7-N8 66°; C6-C7-N8-C9 162°                                        29.1

CC(=O)NC[C@@](CN(C)C)([C@H](Cl)P(C)C)N1CC[C@@H](CN)[C@H]1NO

conformer  shape                                                                                                                                                                                       ΔE (kJ/mol)
1          C1-C2-N4-C5 176°; C2-N4-C5-C6 150°; N4-C5-C6-C7 178°; C5-C6-C7-N8 173°; C6-C7-N8-C9 -119°; hydrogen bond N21-H···O24 2.23 Å                                                                 0.0
2          C1-C2-N4-C5 3°; C2-N4-C5-C6 114°; N4-C5-C6-C7 166°; C5-C6-C7-N8 -42°; C6-C7-N8-C9 97°; hydrogen bond N4-H···O24 2.17 Å; hydrogen bond N23-H···N8 2.16 Å                                     12.8
3          C1-C2-N4-C5 26°; C2-N4-C5-C6 132°; N4-C5-C6-C7 59°; C5-C6-C7-N8 -69°; C6-C7-N8-C9 -104°; hydrogen bond N4-H···N8 2.06 Å; hydrogen bond N21-H···O24 2.12 Å; hydrogen bond O24-H···O3 1.93 Å  23.5
4          C1-C2-N4-C5 5°; C2-N4-C5-C6 -144°; N4-C5-C6-C7 -77°; C5-C6-C7-N8 53°; C6-C7-N8-C9 -111°; hydrogen bond N4-H···N8 2.21 Å; hydrogen bond N23-H···N21 2.30 Å                                   28.2
5          C1-C2-N4-C5 168°; C2-N4-C5-C6 152°; N4-C5-C6-C7 -64°; C5-C6-C7-N8 -48°; C6-C7-N8-C9 81°; hydrogen bond N21-H···O24 2.22 Å                                                                   38.3

O=C(OC1(C(=O)OCBr)CCCCCC1)[C@@H]1CNCCCO1

conformer  shape                                                                                     ΔE (kJ/mol)
1          O1-C2-O3-C4 0°; C2-O3-C4-C5 53°; O3-C4-C5-O6 -148°; C4-C5-O7-C8 178°; C5-O7-C8-Br9 89°    0.0
2          O1-C2-O3-C4 6°; C2-O3-C4-C5 -52°; O3-C4-C5-O6 150°; C4-C5-O7-C8 -174°; C5-O7-C8-Br9 85°   2.4
3          O1-C2-O3-C4 0°; C2-O3-C4-C5 54°; O3-C4-C5-O6 -150°; C4-C5-O7-C8 178°; C5-O7-C8-Br9 89°    3.2
4          O1-C2-O3-C4 3°; C2-O3-C4-C5 -51°; O3-C4-C5-O6 147°; C4-C5-O7-C8 178°; C5-O7-C8-Br9 -174°  8.9
5          O1-C2-O3-C4 0°; C2-O3-C4-C5 56°; O3-C4-C5-O6 36°; C4-C5-O7-C8 -172°; C5-O7-C8-Br9 85°     15.6